## Dissociation curves of CCCC(N)=O and OC=O, O···H, computed (gas phase, molecules kept rigid in the shapes that they have in contact, zero with the same shapes far apart, from a machine-learned potential, ±0.4 kJ/mol)

distance (Å): interaction energy (kJ/mol)
1.23: -16
1.43: -68
1.63: -79
1.83: -74
2.03: -63
2.33: -47
2.63: -34
3.13: -20
3.63: -13
4.63: -6
5.63: -3
7.63: -1